## Calculated conformers (gas phase, atoms numbered as in the SMILES, hydrogens last, machine-learned potential, ±0.004 eV)

### CC(=O)OC/C=N/CC(C)C

conformer: shape, energy above the lowest (eV)
1: C1-C2-O4-C5 180°; C2-O4-C5-C6 81°; O4-C5-C6-N7 128°; C6-N7-C8-C9 -121°; N7-C8-C9-C10 63°, 0.000
2: C1-C2-O4-C5 -170°; C2-O4-C5-C6 75°; O4-C5-C6-N7 -1°; C6-N7-C8-C9 117°; N7-C8-C9-C10 58°, 0.001
3: C1-C2-O4-C5 177°; C2-O4-C5-C6 81°; O4-C5-C6-N7 129°; C6-N7-C8-C9 123°; N7-C8-C9-C10 60°, 0.014
4: C1-C2-O4-C5 -178°; C2-O4-C5-C6 -81°; O4-C5-C6-N7 -128°; C6-N7-C8-C9 120°; N7-C8-C9-C10 62°, 0.014
5: C1-C2-O4-C5 180°; C2-O4-C5-C6 174°; O4-C5-C6-N7 136°; C6-N7-C8-C9 -118°; N7-C8-C9-C10 176°, 0.030

### CC(=O)OC/C=N\CC(C)C

1: C1-C2-O4-C5 -180°; C2-O4-C5-C6 -76°; O4-C5-C6-N7 177°; C6-N7-C8-C9 -113°; N7-C8-C9-C10 68°, 0.000
2: C1-C2-O4-C5 -180°; C2-O4-C5-C6 -68°; O4-C5-C6-N7 -69°; C6-N7-C8-C9 127°; N7-C8-C9-C10 -66°, 0.019
3: C1-C2-O4-C5 -179°; C2-O4-C5-C6 68°; O4-C5-C6-N7 59°; C6-N7-C8-C9 -109°; N7-C8-C9-C10 173°, 0.037
4: C1-C2-O4-C5 178°; C2-O4-C5-C6 -81°; O4-C5-C6-N7 132°; C6-N7-C8-C9 85°; N7-C8-C9-C10 59°, 0.049

### CC(=O)OC/C=N/CC1CC1

1: C1-C2-O4-C5 178°; C2-O4-C5-C6 81°; O4-C5-C6-N7 130°; C6-N7-C8-C9 -115°; N7-C8-C9-C10 154°, 0.000
2: C1-C2-O4-C5 178°; C2-O4-C5-C6 81°; O4-C5-C6-N7 127°; C6-N7-C8-C9 118°; N7-C8-C9-C10 -84°, 0.002
3: C1-C2-O4-C5 172°; C2-O4-C5-C6 -76°; O4-C5-C6-N7 0°; C6-N7-C8-C9 -117°; N7-C8-C9-C10 152°, 0.007
4: C1-C2-O4-C5 179°; C2-O4-C5-C6 170°; O4-C5-C6-N7 132°; C6-N7-C8-C9 117°; N7-C8-C9-C10 -155°, 0.018
5: C1-C2-O4-C5 178°; C2-O4-C5-C6 80°; O4-C5-C6-N7 127°; C6-N7-C8-C9 119°; N7-C8-C9-C10 79°, 0.019

### CC(=O)OC/C=N\CC1CC1

1: C1-C2-O4-C5 -178°; C2-O4-C5-C6 82°; O4-C5-C6-N7 -128°; C6-N7-C8-C9 142°; N7-C8-C9-C10 -84°, 0.000
2: C1-C2-O4-C5 178°; C2-O4-C5-C6 -66°; O4-C5-C6-N7 -57°; C6-N7-C8-C9 118°; N7-C8-C9-C10 39°, 0.015
3: C1-C2-O4-C5 -178°; C2-O4-C5-C6 80°; O4-C5-C6-N7 -154°; C6-N7-C8-C9 91°; N7-C8-C9-C10 151°, 0.021
4: C1-C2-O4-C5 176°; C2-O4-C5-C6 -81°; O4-C5-C6-N7 136°; C6-N7-C8-C9 97°; N7-C8-C9-C10 -91°, 0.026

### CC(=O)OC/C=N/CCN

1: C1-C2-O4-C5 180°; C2-O4-C5-C6 81°; O4-C5-C6-N7 126°; C6-N7-C8-C9 120°; N7-C8-C9-N10 -64°, 0.000
2: C1-C2-O4-C5 -171°; C2-O4-C5-C6 75°; O4-C5-C6-N7 -4°; C6-N7-C8-C9 118°; N7-C8-C9-N10 62°, 0.010
3: C1-C2-O4-C5 179°; C2-O4-C5-C6 82°; O4-C5-C6-N7 127°; C6-N7-C8-C9 -125°; N7-C8-C9-N10 -61°, 0.030
4: C1-C2-O4-C5 179°; C2-O4-C5-C6 81°; O4-C5-C6-N7 130°; C6-N7-C8-C9 121°; N7-C8-C9-N10 177°, 0.063
5: C1-C2-O4-C5 179°; C2-O4-C5-C6 79°; O4-C5-C6-N7 126°; C6-N7-C8-C9 107°; N7-C8-C9-N10 -72°, 0.069

### CC(=O)OC/C=N\CCN

1: C1-C2-O4-C5 180°; C2-O4-C5-C6 70°; O4-C5-C6-N7 -167°; C6-N7-C8-C9 101°; N7-C8-C9-N10 -72°, 0.000
2: C1-C2-O4-C5 -177°; C2-O4-C5-C6 -175°; O4-C5-C6-N7 -176°; C6-N7-C8-C9 110°; N7-C8-C9-N10 -63°, 0.044
3: C1-C2-O4-C5 178°; C2-O4-C5-C6 -79°; O4-C5-C6-N7 134°; C6-N7-C8-C9 -175°; N7-C8-C9-N10 -63°, 0.068
4: C1-C2-O4-C5 -179°; C2-O4-C5-C6 72°; O4-C5-C6-N7 70°; C6-N7-C8-C9 -176°; N7-C8-C9-N10 -62°, 0.112